## Calculated geometry (gas phase, Å, at the energy minimum)

35
C11H18F3N3
H -0.77 2.67 1.55
H 1.52 2.73 -1.06
H -1.86 3.86 0.85
F 1.50 -0.72 1.97
N -1.91 0.68 -0.38
N -0.44 3.11 -0.49
H 0.49 -4.14 0.24
H 2.41 0.44 0.27
C 1.27 -1.94 1.44
C -1.34 2.92 0.65
H 1.19 2.35 0.63
H 2.56 0.55 -1.48
C 0.88 -1.92 -0.04
H -3.21 2.26 -0.19
H 0.33 -3.51 -1.42
H -2.79 1.49 1.33
H 0.25 0.82 -1.81
H -1.89 0.92 -1.36
H -0.18 4.09 -0.54
C -1.18 -2.61 -0.09
C 0.77 2.31 -0.39
C 1.94 0.15 -0.68
C 0.20 -3.29 -0.36
N 1.91 -1.32 -0.85
H -0.41 -1.27 -1.50
C 0.56 0.85 -0.76
C -0.61 0.16 0.01
H -2.00 -2.87 -0.75
F 2.42 -2.63 1.58
F 0.38 -2.52 2.25
H 2.83 -1.70 -0.64
H -1.49 -2.72 0.95
C -0.46 -1.28 -0.40
H -0.50 0.28 1.09
C -2.38 1.83 0.37

Structure: FC(F)(F)[C@@]12CC[C@H]1[C@@H]1NCCNC[C@H]1CN2

21
C8H10OS2
C -0.64 1.07 0.75
C 0.84 0.83 0.74
H -1.62 -1.56 0.34
S 1.85 1.53 -0.46
H -1.50 -2.82 -1.79
H -1.05 0.65 1.67
C 3.25 0.78 0.18
H -3.48 0.41 -1.50
C 2.96 0.02 1.27
H -0.98 0.89 -1.37
H 4.21 0.94 -0.29
H -0.07 -1.30 -0.42
H 1.13 -0.48 2.42
S -3.11 0.88 -0.30
C -1.14 -1.06 -0.50
C -1.35 0.44 -0.45
H 3.70 -0.54 1.82
C -1.62 -1.72 -1.76
C 1.57 0.05 1.59
H -0.86 2.14 0.76
O -2.09 -1.13 -2.71

Structure: O=CC[C@@H](S)Cc1cccs1

50
C13H28N2O3S3Si
C -1.67 3.99 1.75
Si 0.02 3.28 2.10
H -1.27 1.36 3.93
O 2.12 0.19 -2.71
H -0.91 -4.81 -0.19
H 3.04 0.00 -0.37
H -1.13 -1.58 -4.11
C -0.68 -4.20 -1.06
H -0.91 -2.38 0.08
H 0.59 4.90 3.87
H 1.06 -1.98 -2.44
H 1.84 -1.03 0.42
H -0.06 3.43 4.59
H 3.37 0.05 2.06
S 0.83 0.17 -2.10
H -1.60 -0.94 -1.84
S -0.54 0.76 0.40
C 2.54 0.60 1.62
C -0.14 1.37 2.08
O -0.21 -3.33 -3.69
H -1.49 -5.81 -2.08
H -1.48 -0.10 2.94
N 0.43 -1.39 -1.91
C -1.37 0.98 2.91
H -1.60 5.07 1.60
H 1.22 5.06 0.97
H 1.39 1.81 -0.60
O -0.26 0.91 -2.66
H 2.86 1.64 1.51
H -2.37 3.82 2.57
C -1.27 -2.81 -0.86
H 1.60 3.46 4.01
H -2.09 3.56 0.84
C 1.07 0.78 -0.43
S 1.23 0.48 2.86
C -0.52 -4.68 -3.45
H -2.28 1.41 2.47
C 0.59 3.81 3.80
H -1.12 -5.10 -4.27
C -1.23 -2.38 -3.38
H 0.41 -4.16 -1.14
H 0.82 3.81 -0.19
H -2.35 -2.93 -0.78
N -1.28 -4.83 -2.23
C 2.16 -0.00 0.28
C -0.97 -1.83 -1.98
H 0.45 -5.17 -3.43
H -2.22 -2.83 -3.45
C 1.19 3.98 0.82
H 2.21 3.61 0.89

Structure: C[C@@]1([Si](C)(C)C)SCC[C@@H](S(=O)(=O)N[C@@H]2CCNCOC2)S1